Calculated conformers (gas phase, atoms numbered as in the SMILES, hydrogens last, ±0.4 kJ/mol)

CC(C)c1ccc(CN)[nH]1:

conformer	shape	relative energy (kJ/mol)
1	C1-C2-C4-C5 -118°; C6-C7-C8-N9 142°; C7-C8-N9-H22 174°	0.0
2	C1-C2-C4-C5 63°; C6-C7-C8-N9 -142°; C7-C8-N9-H22 -174°	2.6
3	C1-C2-C4-C5 116°; C6-C7-C8-N9 103°; C7-C8-N9-H22 -53°	7.8
4	C1-C2-C4-C5 112°; C6-C7-C8-N9 98°; C7-C8-N9-H22 60°	8.7
5	C1-C2-C4-C5 -125°; C6-C7-C8-N9 -26°; C7-C8-N9-H22 -180°	12.7

CC(C)c1ccc(Cl)[nH]1:

conformer	shape	relative energy (kJ/mol)
1	C1-C2-C4-C5 118°	0.0
2	C1-C2-C4-C5 -62°	2.7

CC(C)c1ccc(N(C)C)[nH]1:

conformer	shape	relative energy (kJ/mol)
1	C1-C2-C4-C5 5°; C6-C7-N8-C9 16°	0.0
2	C1-C2-C4-C5 -109°; C6-C7-N8-C9 115°	0.9

CC(C)c1ccc(N)[nH]1:

conformer	shape	relative energy (kJ/mol)
1	C1-C2-C4-C5 -119°; C6-C7-N8-H19 72°	0.0
2	C1-C2-C4-C5 110°; C6-C7-N8-H19 -73°	0.9